**Conformers (calculated, isolated molecules, atoms numbered as in the SMILES, hydrogens last, ±0.4 kJ/mol)**

NC(=O)[C@](N)(CO)CNc1cc(C(=O)O)ncn1

conformer	shape	energy above the lowest (kJ/mol)
1	H19-N1-C2-O3 -177°; N1-C2-C4-N5 18°; C2-C4-N5-H21 -161°; C2-C4-C6-O7 176°; C4-C6-O7-H25 80°; hydrogen bond O7-H···N18 1.92 Å; hydrogen bond O15-H···N16 1.98 Å	0.0
2	H19-N1-C2-O3 -177°; N1-C2-C4-N5 81°; C2-C4-N5-H21 63°; C2-C4-C6-O7 68°; C4-C6-O7-H25 85°; hydrogen bond N1-H···O7 2.00 Å; hydrogen bond O15-H···N16 1.97 Å	2.1
3	H19-N1-C2-O3 -4°; N1-C2-C4-N5 154°; C2-C4-N5-H21 40°; C2-C4-C6-O7 -69°; C4-C6-O7-H25 -179°; hydrogen bond N1-H···O7 2.05 Å; hydrogen bond N9-H···O7 2.21 Å; hydrogen bond O15-H···N16 1.96 Å	8.8
4	H19-N1-C2-O3 -174°; N1-C2-C4-N5 75°; C2-C4-N5-H21 32°; C2-C4-C6-O7 71°; C4-C6-O7-H25 45°; hydrogen bond N1-H···O7 1.98 Å; hydrogen bond O7-H···N5 2.12 Å; hydrogen bond N9-H···O3 2.18 Å	10.9
5	H19-N1-C2-O3 169°; N1-C2-C4-N5 -81°; C2-C4-N5-H21 -62°; C2-C4-C6-O7 -56°; C4-C6-O7-H25 74°; hydrogen bond O7-H···O3 2.20 Å; hydrogen bond O15-H···N16 1.97 Å	12.6

NC(=O)C(N)(N)NS(=O)(=O)[C@H]1CSC[C@H]2CCCC[C@@H]2C1

conformer	shape	energy above the lowest (kJ/mol)
1	H22-N1-C2-O3 -177°; N1-C2-C4-N5 -25°; C2-C4-N5-H24 175°; C2-C4-N6-H26 49°; C2-C4-N7-S8 -177°; C14 on C15 equatorial; C21 on C20 equatorial; hydrogen bond N5-H···O10 2.29 Å	0.0
2	H22-N1-C2-O3 176°; N1-C2-C4-N5 -91°; C2-C4-N5-H24 -49°; C2-C4-N6-H26 -175°; C2-C4-N7-S8 176°	2.2
3	H22-N1-C2-O3 179°; N1-C2-C4-N5 -14°; C2-C4-N5-H24 169°; C2-C4-N6-H26 50°; C2-C4-N7-S8 74°; C14 on C15 equatorial; C21 on C20 equatorial	5.5
4	H22-N1-C2-O3 -170°; N1-C2-C4-N5 6°; C2-C4-N5-H24 78°; C2-C4-N6-H26 169°; C2-C4-N7-S8 -178°; C14 on C15 equatorial; C21 on C20 equatorial; hydrogen bond N5-H···O9 2.08 Å	6.2
5	H22-N1-C2-O3 -158°; N1-C2-C4-N5 -158°; C2-C4-N5-H24 -28°; C2-C4-N6-H26 -54°; C2-C4-N7-S8 -71°; C14 on C15 equatorial; C21 on C20 equatorial; hydrogen bond N5-H···O3 2.13 Å	7.1

NC(=O)/C(N)=C/c1c[nH]nn1

conformer	shape	energy above the lowest (kJ/mol)
1	H12-N1-C2-O3 -158°; N1-C2-C4-N5 -159°; C2-C4-N5-H14 -18°; C4-C6-C7-C8 -179°; hydrogen bond N5-H···N11 2.09 Å	0.0
2	H12-N1-C2-O3 11°; N1-C2-C4-N5 -13°; C2-C4-N5-H14 -46°; C4-C6-C7-C8 -178°; hydrogen bond N5-H···N11 2.05 Å	2.3
3	H12-N1-C2-O3 162°; N1-C2-C4-N5 163°; C2-C4-N5-H14 16°; C4-C6-C7-C8 -14°; hydrogen bond N5-H···O3 2.15 Å	10.9
4	H12-N1-C2-O3 -156°; N1-C2-C4-N5 15°; C2-C4-N5-H14 40°; C4-C6-C7-C8 -24°	27.3

NC(=O)/C(N)=C\c1c[nH]nn1

conformer	shape	energy above the lowest (kJ/mol)
1	H12-N1-C2-O3 -174°; N1-C2-C4-N5 165°; C2-C4-N5-H14 156°; C4-C6-C7-C8 -170°; hydrogen bond N1-H···N11 1.81 Å	0.0
2	H12-N1-C2-O3 -165°; N1-C2-C4-N5 16°; C2-C4-N5-H14 -178°; C4-C6-C7-C8 -14°	7.7
3	H12-N1-C2-O3 3°; N1-C2-C4-N5 140°; C2-C4-N5-H14 157°; C4-C6-C7-C8 -37°	16.8
4	H12-N1-C2-O3 -164°; N1-C2-C4-N5 -173°; C2-C4-N5-H14 158°; C4-C6-C7-C8 48°	22.4

NC(=O)[C@H](N)N[C@@H]1CC[C@H](COc2ncnnc2C(F)(F)F)CC1

conformer	shape	energy above the lowest (kJ/mol)
1	H25-N1-C2-O3 8°; N1-C2-C4-N5 179°; C2-C4-N5-H28 113°; C2-C4-N6-C7 57°; C4-N6-C7-C8 177°; N6 on C7 axial; C11 on C10 equatorial; hydrogen bond N5-H···O3 2.15 Å	0.0
2	H25-N1-C2-O3 -5°; N1-C2-C4-N5 -18°; C2-C4-N5-H28 69°; C2-C4-N6-C7 -156°; C4-N6-C7-C8 -165°; N6 on C7 axial; C11 on C10 equatorial; hydrogen bond N6-H···O3 2.18 Å	4.3
3	H25-N1-C2-O3 9°; N1-C2-C4-N5 112°; C2-C4-N5-H28 157°; C2-C4-N6-C7 169°; C4-N6-C7-C8 -180°; N6 on C7 axial; C11 on C10 equatorial	10.1
4	H25-N1-C2-O3 -159°; N1-C2-C4-N5 -58°; C2-C4-N5-H28 -69°; C2-C4-N6-C7 166°; C4-N6-C7-C8 -175°; N6 on C7 equatorial; C11 on C10 axial	11.7
5	H25-N1-C2-O3 -3°; N1-C2-C4-N5 97°; C2-C4-N5-H28 63°; C2-C4-N6-C7 -97°; C4-N6-C7-C8 63°; N6 on C7 equatorial; C11 on C10 axial	12.1

NC(=O)[C@H](N)N[C@@H]1CC[C@@H](COc2ncnnc2C(F)(F)F)CC1

conformer	shape	energy above the lowest (kJ/mol)
1	H25-N1-C2-O3 -2°; N1-C2-C4-N5 -24°; C2-C4-N5-H28 158°; C2-C4-N6-C7 -153°; C4-N6-C7-C8 -167°; N6 on C7 equatorial; C11 on C10 equatorial; hydrogen bond N6-H···O3 2.15 Å	0.0
2	H25-N1-C2-O3 -3°; N1-C2-C4-N5 -29°; C2-C4-N5-H28 -81°; C2-C4-N6-C7 -135°; C4-N6-C7-C8 -69°; N6 on C7 equatorial; C11 on C10 equatorial; hydrogen bond N6-H···O3 2.09 Å	0.4
3	H25-N1-C2-O3 -166°; N1-C2-C4-N5 -42°; C2-C4-N5-H28 176°; C2-C4-N6-C7 -87°; C4-N6-C7-C8 -81°; N6 on C7 equatorial; C11 on C10 equatorial	6.2
4	H25-N1-C2-O3 -179°; N1-C2-C4-N5 18°; C2-C4-N5-H28 -170°; C2-C4-N6-C7 52°; C4-N6-C7-C8 -95°; N6 on C7 equatorial; C11 on C10 equatorial	12.0
5	H25-N1-C2-O3 -4°; N1-C2-C4-N5 12°; C2-C4-N5-H28 -164°; C2-C4-N6-C7 43°; C4-N6-C7-C8 -159°; N6 on C7 equatorial; C11 on C10 equatorial	12.0